Computed reaction energies (isolated molecules, 298.15 K, ±1.8 to 4 kJ/mol)

| reaction | type | ΔH (kJ/mol) | Gibbs energy of reaction (kJ/mol) |
| --- | --- | --- | --- |
| ClCOCC=CCBr + Cl = COCC=CCBr + ClCl | reverse of the chlorination of a saturated carbon | 137 | 133 |
| COCCC(Br)CBr = COCC=CCBr + Br | reverse of the addition of hydrogen bromide to the C=C bond | 80 | 33 |
| CC=CCBr + COC = COCC=CCBr + C | reverse of the exchange of groups with methane | -17 | -10 |
| COCC=CCCl + Br = COCC=CCBr + Cl | reverse of the exchange of bromine for chlorine | -11 | -11 |
| COC(Cl)C=CCBr + Cl = COCC=CCBr + ClCl | reverse of the chlorination of a saturated carbon | 141 | 138 |
| COCC=CCN + Br = COCC=CCBr + N | reverse of the exchange of bromine for amino | -23 | -25 |
| COCCCCBr = COCC=CCBr + [H][H] | reverse of the hydrogenation of the C=C bond | 127 | 88 |
| COCCC(O)CBr = COCC=CCBr + O | reverse of the addition of water to the C=C bond | 57 | 6 |
| CN=CCC=CCOC + O = COCC=CCC=O + CN | reverse of the imine formation with methylamine | 19 | 14 |
| COCC(Cl)CCC=O = COCC=CCC=O + Cl | reverse of the addition of hydrogen chloride to the C=C bond | 71 | 26 |
| COCC(O)CCC=O = COCC=CCC=O + O | reverse of the addition of water to the C=C bond | 56 | 6 |
| C=CCC=O + CCOC = COCC=CCC=O + C | reverse of the exchange of groups with methane | -17 | -7 |
| CC=CCC=O + COC = COCC=CCC=O + C | reverse of the exchange of groups with methane | -18 | -10 |
| COCC=CCCO = COCC=CCC=O + [H][H] | reverse of the hydrogenation of the C=O bond | 78 | 37 |
| COCC=CCC(O)C#N = COCC=CCC=O + C#N | reverse of the addition of hydrogen cyanide to the carbonyl group | 64 | 13 |
| COC(Cl)C=CCC=O + Cl = COCC=CCC=O + ClCl | reverse of the chlorination of a saturated carbon | 142 | 140 |
| COCCC(Cl)C[N+](=O)[O-] = COCC=CC[N+](=O)[O-] + Cl | reverse of the addition of hydrogen chloride to the C=C bond | 67 | 18 |
| CC=CCOC + C[N+](=O)[O-] = COCC=CC[N+](=O)[O-] + C | reverse of the exchange of groups with methane | -13 | -3 |
| COCC=CCN + 2 O = COCC=CC[N+](=O)[O-] + 3 [H][H] | reverse of the reduction of the nitro group with hydrogen | 432 | 418 |
| COCC(Br)C(Br)C[N+](=O)[O-] = COCC=CC[N+](=O)[O-] + BrBr | reverse of the addition of bromine to the C=C bond | 116 | 64 |
| COCC(O)CC[N+](=O)[O-] = COCC=CC[N+](=O)[O-] + O | reverse of the addition of water to the C=C bond | 61 | 11 |
| COCC(Br)CC[N+](=O)[O-] = COCC=CC[N+](=O)[O-] + Br | reverse of the addition of hydrogen bromide to the C=C bond | 82 | 30 |
| COCCC(Br)C[N+](=O)[O-] = COCC=CC[N+](=O)[O-] + Br | reverse of the addition of hydrogen bromide to the C=C bond | 75 | 26 |
| O=[N+]([O-])CC=CCOCCl + Cl = COCC=CC[N+](=O)[O-] + ClCl | reverse of the chlorination of a saturated carbon | 133 | 129 |
| CC=COC(C)=O + COC = COCC=COC(C)=O + C | reverse of the exchange of groups with methane | -17 | -9 |
| CC(=O)O + COCC=CO = COCC=COC(C)=O + O | reverse of the hydrolysis of the C(=O)-O bond | 11 | 13 |
| COCC(Br)COC(C)=O = COCC=COC(C)=O + Br | reverse of the addition of hydrogen bromide to the C=C bond | 74 | 24 |
| COCC(Br)C(Br)OC(C)=O = COCC=COC(C)=O + BrBr | reverse of the addition of bromine to the C=C bond | 116 | 67 |
| COCC(O)COC(C)=O = COCC=COC(C)=O + O | reverse of the addition of water to the C=C bond | 52 | 0 |
| C=COC(C)=O + CCOC = COCC=COC(C)=O + C | reverse of the exchange of groups with methane | -13 | -4 |
| COCC(Cl)COC(C)=O = COCC=COC(C)=O + Cl | reverse of the addition of hydrogen chloride to the C=C bond | 64 | 16 |
| COCC1CC=CCC1OC(C)=O = COCC=COC(C)=O + C=CC=C | reverse of the Diels-Alder reaction with 1,3-butadiene | 182 | 114 |
| COCCC(Cl)P(=O)(O)O = COCC=CP(=O)(O)O + Cl | reverse of the addition of hydrogen chloride to the C=C bond | 51 | 4 |
| COCCC(Br)P(=O)(O)O = COCC=CP(=O)(O)O + Br | reverse of the addition of hydrogen bromide to the C=C bond | 72 | 24 |
| COCC1CC=CCC1P(=O)(O)O = COCC=CP(=O)(O)O + C=CC=C | reverse of the Diels-Alder reaction with 1,3-butadiene | 179 | 115 |
| COCC(Br)CP(=O)(O)O = COCC=CP(=O)(O)O + Br | reverse of the addition of hydrogen bromide to the C=C bond | 82 | 36 |
| COCC(Br)C(Br)P(=O)(O)O = COCC=CP(=O)(O)O + BrBr | reverse of the addition of bromine to the C=C bond | 109 | 58 |
| COCC(Cl)CP(=O)(O)O = COCC=CP(=O)(O)O + Cl | reverse of the addition of hydrogen chloride to the C=C bond | 74 | 28 |
| COCC(O)CP(=O)(O)O = COCC=CP(=O)(O)O + O | reverse of the addition of water to the C=C bond | 69 | 19 |
| COC(Cl)C=CP(=O)(O)O + Cl = COCC=CP(=O)(O)O + ClCl | reverse of the chlorination of a saturated carbon | 136 | 137 |
| COCC(Cl)CS = COCC=CS + Cl | reverse of the addition of hydrogen chloride to the C=C bond | 66 | 23 |
| COCCCS = COCC=CS + [H][H] | reverse of the hydrogenation of the C=C bond | 123 | 88 |
| COCCC(S)Br = COCC=CS + Br | reverse of the addition of hydrogen bromide to the C=C bond | 68 | 25 |
| COCC(Br)CS = COCC=CS + Br | reverse of the addition of hydrogen bromide to the C=C bond | 74 | 31 |
| CC=CS + COC = COCC=CS + C | reverse of the exchange of groups with methane | -20 | -11 |
| COCCC(O)S = COCC=CS + O | reverse of the addition of water to the C=C bond | 55 | 7 |
| SC=CCOCCl + Cl = COCC=CS + ClCl | reverse of the chlorination of a saturated carbon | 137 | 138 |
| COCCC(S)Cl = COCC=CS + Cl | reverse of the addition of hydrogen chloride to the C=C bond | 59 | 15 |
| C=CS(C)(=O)=O + CCOC = COCC=CS(C)(=O)=O + C | reverse of the exchange of groups with methane | -23 | -15 |
| COCC(Br)C(Br)S(C)(=O)=O = COCC=CS(C)(=O)=O + BrBr | reverse of the addition of bromine to the C=C bond | 104 | 54 |
| COCCC(Br)S(C)(=O)=O = COCC=CS(C)(=O)=O + Br | reverse of the addition of hydrogen bromide to the C=C bond | 65 | 18 |
| CC=CS(C)(=O)=O + COC = COCC=CS(C)(=O)=O + C | reverse of the exchange of groups with methane | -19 | -12 |
| COCCCS(C)(=O)=O = COCC=CS(C)(=O)=O + [H][H] | reverse of the hydrogenation of the C=C bond | 132 | 93 |
| COCC(O)CS(C)(=O)=O = COCC=CS(C)(=O)=O + O | reverse of the addition of water to the C=C bond | 62 | 12 |
| COCC=CS(=O)(=O)CCl + Cl = COCC=CS(C)(=O)=O + ClCl | reverse of the chlorination of a saturated carbon | 92 | 88 |
| COCCC(O)S(C)(=O)=O = COCC=CS(C)(=O)=O + O | reverse of the addition of water to the C=C bond | 65 | 13 |
| COCC=CS(=O)CCl + Cl = COCC=CS(C)=O + ClCl | reverse of the chlorination of a saturated carbon | 97 | 96 |
| CC=CS(C)=O + COC = COCC=CS(C)=O + C | reverse of the exchange of groups with methane | -21 | -14 |
| COC(Cl)C=CS(C)=O + Cl = COCC=CS(C)=O + ClCl | reverse of the chlorination of a saturated carbon | 137 | 133 |
| COCCC(Cl)S(C)=O = COCC=CS(C)=O + Cl | reverse of the addition of hydrogen chloride to the C=C bond | 59 | 13 |
| COCC(Cl)CS(C)=O = COCC=CS(C)=O + Cl | reverse of the addition of hydrogen chloride to the C=C bond | 62 | 17 |
| COCC(Br)CS(C)=O = COCC=CS(C)=O + Br | reverse of the addition of hydrogen bromide to the C=C bond | 71 | 25 |
| COCC(O)CS(C)=O = COCC=CS(C)=O + O | reverse of the addition of water to the C=C bond | 57 | 7 |
| COCCC(O)S(C)=O = COCC=CS(C)=O + O | reverse of the addition of water to the C=C bond | 58 | 9 |
| COCCC=COc1ccc([N+](=O)[O-])cc1 + O = COCCC=COc1ccccc1 + O[N+](=O)[O-] | reverse of the nitration of the aromatic ring with nitric acid | 129 | 123 |
| COCCCC(Cl)Oc1ccccc1 = COCCC=COc1ccccc1 + Cl | reverse of the addition of hydrogen chloride to the C=C bond | 69 | 23 |
| COCCC=COc1cccc(Cl)c1 + Cl = COCCC=COc1ccccc1 + ClCl | reverse of the chlorination of the aromatic ring | 120 | 118 |
| COCCC(Br)COc1ccccc1 = COCCC=COc1ccccc1 + Br | reverse of the addition of hydrogen bromide to the C=C bond | 68 | 21 |
| COCCC=COc1ccccc1[N+](=O)[O-] + O = COCCC=COc1ccccc1 + O[N+](=O)[O-] | reverse of the nitration of the aromatic ring with nitric acid | 104 | 95 |
| COCCC(Br)C(Br)Oc1ccccc1 = COCCC=COc1ccccc1 + BrBr | reverse of the addition of bromine to the C=C bond | 126 | 75 |
| COCCC(Cl)COc1ccccc1 = COCCC=COc1ccccc1 + Cl | reverse of the addition of hydrogen chloride to the C=C bond | 58 | 12 |
| C=COc1ccccc1 + CCCOC = COCCC=COc1ccccc1 + C | reverse of the exchange of groups with methane | -20 | -9 |
| COOC=CC(Cl)C(F)(F)F + Cl = COOC=CCC(F)(F)F + ClCl | reverse of the chlorination of a saturated carbon | 104 | 101 |
| COOCC(Cl)CC(F)(F)F = COOC=CCC(F)(F)F + Cl | reverse of the addition of hydrogen chloride to the C=C bond | 43 | -2 |
| COOC(Br)C(Br)CC(F)(F)F = COOC=CCC(F)(F)F + BrBr | reverse of the addition of bromine to the C=C bond | 102 | 52 |
| FC(F)(F)CC=COOCCl + Cl = COOC=CCC(F)(F)F + ClCl | reverse of the chlorination of a saturated carbon | 125 | 121 |
| COOC(Cl)CCC(F)(F)F = COOC=CCC(F)(F)F + Cl | reverse of the addition of hydrogen chloride to the C=C bond | 72 | 26 |
| CO + OC=CCC(F)(F)F = COOC=CCC(F)(F)F + [H][H] | reverse of the reduction of the peroxide with hydrogen | 291 | 307 |
| CC(F)(F)F + CC=COOC = COOC=CCC(F)(F)F + C | reverse of the exchange of groups with methane | -7 | 0 |
| COOC(Br)CCC(F)(F)F = COOC=CCC(F)(F)F + Br | reverse of the addition of hydrogen bromide to the C=C bond | 78 | 32 |
| COP(=O)(C=CCC(=O)O)OC + O = COP(=O)(C=CCC=O)OC + OO | reverse of the oxidation of the C(=O)-H group with hydrogen peroxide | 373 | 364 |
| COP(=O)(C=CCCO)OC = COP(=O)(C=CCC=O)OC + [H][H] | reverse of the hydrogenation of the C=O bond | 70 | 37 |
| CO + COP(=O)(O)C=CCC=O = COP(=O)(C=CCC=O)OC + O | reverse of the hydrolysis of the phosphate | -5 | -3 |
| COP(=O)(OC)C(Br)CCC=O = COP(=O)(C=CCC=O)OC + Br | reverse of the addition of hydrogen bromide to the C=C bond | 61 | 15 |
| COP(=O)(OC)C1CC=CCC1CC=O = COP(=O)(C=CCC=O)OC + C=CC=C | reverse of the Diels-Alder reaction with 1,3-butadiene | 164 | 100 |
| COC(O)CC=CP(=O)(OC)OC = COP(=O)(C=CCC=O)OC + CO | reverse of the addition of methanol to the carbonyl group | 57 | 0 |
| CN=CCC=CP(=O)(OC)OC + O = COP(=O)(C=CCC=O)OC + CN | reverse of the imine formation with methylamine | 20 | 15 |
| COP(=O)(C=CC(Cl)C=O)OC + Cl = COP(=O)(C=CCC=O)OC + ClCl | reverse of the chlorination of a saturated carbon | 114 | 112 |
| CCC=CP(=O)(OC)OC + Cc1ccccc1 = COP(=O)(C=CCCc1ccccc1)OC + C | reverse of the exchange of groups with methane | -17 | -1 |
| COP(=O)(C=CCCc1cccc([N+](=O)[O-])c1)OC + O = COP(=O)(C=CCCc1ccccc1)OC + O[N+](=O)[O-] | reverse of the nitration of the aromatic ring with nitric acid | 127 | 116 |
| CC=CP(=O)(OC)OC + CCc1ccccc1 = COP(=O)(C=CCCc1ccccc1)OC + C | reverse of the exchange of groups with methane | -16 | -1 |
| COP(=O)(C=CCCc1ccccc1[N+](=O)[O-])OC + O = COP(=O)(C=CCCc1ccccc1)OC + O[N+](=O)[O-] | reverse of the nitration of the aromatic ring with nitric acid | 109 | 101 |
| COP(=O)(CCCCc1ccccc1)OC = COP(=O)(C=CCCc1ccccc1)OC + [H][H] | reverse of the hydrogenation of the C=C bond | 114 | 81 |
| CO + COP(=O)(O)C=CCCc1ccccc1 = COP(=O)(C=CCCc1ccccc1)OC + O | reverse of the hydrolysis of the phosphate | -13 | -8 |
| COP(=O)(C=CC(Cl)Cc1ccccc1)OC + Cl = COP(=O)(C=CCCc1ccccc1)OC + ClCl | reverse of the chlorination of a saturated carbon | 124 | 122 |
| COP(=O)(CC(Cl)CCc1ccccc1)OC = COP(=O)(C=CCCc1ccccc1)OC + Cl | reverse of the addition of hydrogen chloride to the C=C bond | 63 | 16 |